Tautomeric equilibria, computed (isolated molecules, 298.15 K, machine-learned potential, ±1.7 kJ/mol)

| tautomer A | tautomer B | ΔH (A to B) (kJ/mol) | ΔG (A to B) (kJ/mol) |
| --- | --- | --- | --- |
| CC(C)CNC(=O)COS(C)(=O)=O | CC(C)CN=C(O)COS(C)(=O)=O | 57.8 | 59.4 |
| CC(C)CNC(=O)COS(C)(=O)=O | CC(C)CNC(O)=COS(C)(=O)=O | 104.5 | 106.2 |
| CC(C)CNC(=O)CS | CC(C)CNC(O)=CS | 84.4 | 87.0 |
| CC(C)CNC(=O)CS | CC(C)CN=C(O)CS | 60.8 | 62.2 |
| CC(C)CNC(=O)CS | CC(C)CNC(O)C=S | 127.6 | 129.3 |